Computed conformers (isolated molecules, atoms numbered as in the SMILES, hydrogens last, ±0.004 eV)

**CC(C)/C=C/OCC1CCC1**

conformer: shape | energy above the lowest (eV)
- 1: C1-C2-C4-C5 -118°; C4-C5-O6-C7 0°; C5-O6-C7-C8 -180°; O6-C7-C8-C9 -53° | 0.000
- 2: C1-C2-C4-C5 119°; C4-C5-O6-C7 1°; C5-O6-C7-C8 179°; O6-C7-C8-C9 -173° | 0.006
- 3: C1-C2-C4-C5 -119°; C4-C5-O6-C7 1°; C5-O6-C7-C8 -180°; O6-C7-C8-C9 71° | 0.020
- 4: C1-C2-C4-C5 122°; C4-C5-O6-C7 -1°; C5-O6-C7-C8 180°; O6-C7-C8-C9 52° | 0.028
- 5: C1-C2-C4-C5 119°; C4-C5-O6-C7 0°; C5-O6-C7-C8 180°; O6-C7-C8-C9 51° | 0.034

**CC(C)/C=C\OCC1CCC1**

- 1: C1-C2-C4-C5 -124°; C4-C5-O6-C7 -167°; C5-O6-C7-C8 -178°; O6-C7-C8-C9 -52° | 0.000
- 2: C1-C2-C4-C5 -118°; C4-C5-O6-C7 144°; C5-O6-C7-C8 -74°; O6-C7-C8-C9 -169° | 0.008
- 3: C1-C2-C4-C5 -115°; C4-C5-O6-C7 170°; C5-O6-C7-C8 178°; O6-C7-C8-C9 -71° | 0.011
- 4: C1-C2-C4-C5 -116°; C4-C5-O6-C7 162°; C5-O6-C7-C8 -179°; O6-C7-C8-C9 171° | 0.012
- 5: C1-C2-C4-C5 117°; C4-C5-O6-C7 -163°; C5-O6-C7-C8 179°; O6-C7-C8-C9 -69° | 0.027

**C1CN[C@@H]2CN[C@@H]3NNC[C@@]32C1**

- 1: C5 on C4 equatorial; C10 on C11 axial; C7 on C11 equatorial | 0.000
- 2: C5 on C4 equatorial; C10 on C11 axial; C7 on C11 equatorial | 0.179
- 3: C5 on C4 equatorial; C10 on C11 axial; C7 on C11 equatorial | 0.230

**C1CN[C@@H]2CN[C@@H]3NNC[C@]32C1**

- 1: C5 on C4 axial; C10 on C11 axial; C7 on C11 equatorial | 0.000
- 2: differs in other angles | 0.062
- 3: differs in other angles | 0.160
- 4: C5 on C4 axial; C10 on C11 axial; C7 on C11 equatorial | 0.201

**C1CN[C@@H]2CN[C@H]3NNC[C@@]32C1**

- 1: C5 on C4 equatorial; C10 on C11 axial; C7 on C11 equatorial | 0.000
- 2: C5 on C4 equatorial; C10 on C11 axial; C7 on C11 equatorial | 0.052
- 3: differs in other angles | 0.092
- 4: C5 on C4 equatorial; C10 on C11 axial; C7 on C11 equatorial | 0.116
- 5: differs in other angles | 0.173

**C1CN[C@@H]2CN[C@H]3NNC[C@]32C1**

- 1: C5 on C4 equatorial; C10 on C11 equatorial; C7 on C11 axial | 0.000
- 2: C5 on C4 equatorial; C10 on C11 equatorial; C7 on C11 axial | 0.007
- 3: differs in other angles | 0.121
- 4: differs in other angles | 0.182
- 5: differs in other angles | 0.199